Isomers of C6H9NO3, computed (isolated molecules, 298.15 K, ±0.2 kcal/mol):

isomer: relative enthalpy (kcal/mol)
- O/N=C(/C[C@@H]1CO1)[C@H]1CO1: 2.4
- O/N=C(/C[C@@H]1CO1)[C@@H]1CO1: 2.4
- O/N=C(\C[C@@H]1CO1)[C@H]1CO1: 1.6
- O/N=C(\C[C@@H]1CO1)[C@@H]1CO1: 0.0